Distorted molecules, calculated positions (Å) and forces (eV/Å, ±0.009). Atoms in the order of the SMILES, hydrogens last

## O=CC1CCCCC1

Energy above the relaxed shape: 0.246 eV

atom  x (Å)   y (Å)   z (Å)   Fx (eV/Å)  Fy (eV/Å)  Fz (eV/Å)
O1    1.114   2.934   -0.968  2.731      1.623      0.466
C2    0.180   2.250   -1.122  -3.562     -1.159     -0.668
C3    0.038   0.790   -0.774  0.211      0.587      0.011
C4    1.291   0.236   -0.189  1.009      -0.643     1.765
C5    1.140   -1.269  0.173   -0.967     0.889      -1.231
C6    -0.053  -1.472  1.081   -0.575     -0.116     1.066
C7    -1.346  -0.916  0.470   0.866      0.516      -1.226
C8    -1.158  0.593   0.137   -1.212     -1.006     -0.101
H9    -0.781  2.691   -1.544  0.511      -0.268     0.158
H10   -0.153  0.296   -1.715  -0.280     -0.300     -0.490
H11   1.552   0.799   0.755   -0.309     -0.458     -0.843
H12   2.149   0.367   -0.839  0.039      0.121      -0.261
H13   2.024   -1.648  0.615   0.925      -0.279     0.464
H14   0.982   -1.834  -0.771  0.044      0.215      0.449
H15   0.122   -0.966  2.081   -0.125     -0.469     -1.043
H16   -0.200  -2.539  1.295   0.135      0.195      0.023
H17   -2.195  -1.072  1.100   -0.456     0.028      0.611
H18   -1.593  -1.439  -0.483  0.339      0.169      0.503
H19   -1.036  1.126   1.071   0.157      0.299      0.196
H20   -2.096  0.948   -0.334  0.517      0.059      0.150

## F/C=N/CCc1ccccc1

Energy above the relaxed shape: 1.414 eV

atom  x (Å)   y (Å)   z (Å)   Fx (eV/Å)  Fy (eV/Å)  Fz (eV/Å)
F1    3.349   -0.820  1.109   -0.002     0.002      -0.002
C2    2.503   -0.827  0.078   0.007      -0.027     0.002
N3    2.425   0.162   -0.676  -0.008     0.014      0.009
C4    1.449   0.084   -1.749  0.006      0.026      -0.003
C5    0.273   1.018   -1.453  -0.076     -0.065     -0.079
C6    -0.544  0.539   -0.285  0.432      0.231      -0.875
C7    -1.566  -0.391  -0.472  -0.035     -0.039     -0.075
C8    -2.290  -0.883  0.608   -0.684     -0.657     -0.374
C9    -1.995  -0.452  1.898   -3.308     -3.205     -2.071
C10   -1.024  0.406   1.896   2.598      3.758      10.972
C11   -0.258  0.964   1.013   1.731      0.921      -4.627
H12   1.951   -1.762  0.024   0.002      0.005      -0.003
H13   1.076   -0.935  -1.900  -0.006     -0.012     0.001
H14   1.942   0.405   -2.665  0.004      -0.005     0.002
H15   -0.353  1.073   -2.344  0.010      0.006      -0.034
H16   0.664   2.016   -1.257  0.006      0.017      0.002
H17   -1.803  -0.726  -1.475  0.005      0.010      0.032
H18   -3.084  -1.598  0.444   -0.029     -0.045     -0.127
H19   -2.555  -0.835  2.739   0.295      0.279      0.102
H20   -0.742  0.814   3.095   -0.758     -1.088     -3.201
H21   0.538   1.681   1.171   -0.189     -0.127     0.346

## C#CC(=O)C(=O)Oc1ccccc1

Energy above the relaxed shape: 0.422 eV

atom  x (Å)   y (Å)   z (Å)   Fx (eV/Å)  Fy (eV/Å)  Fz (eV/Å)
C1    -0.588  -2.235  4.535   -0.915     -3.637     2.778
C2    -0.320  -1.326  3.841   0.557      2.645      -1.534
C3    -0.031  -0.174  3.058   1.764      4.171      -0.276
O4    0.327   0.964   3.497   -1.315     -3.749     -0.908
C5    -0.070  -0.400  1.514   -0.724     -1.806     1.380
O6    -0.374  -1.504  1.117   0.248      0.829      -0.351
O7    0.240   0.675   0.841   0.136      0.866      -0.839
C8    0.176   0.661   -0.580  0.679      -0.663     1.308
C9    1.344   0.974   -1.241  -0.700     0.428      -1.230
C10   1.291   1.036   -2.648  0.786      -0.367     1.002
C11   0.136   0.665   -3.310  0.102      0.481      -1.409
C12   -1.003  0.341   -2.614  -0.849     -0.685     0.698
C13   -0.972  0.288   -1.214  -1.817     0.004      -0.427
H14   -0.801  -3.086  5.193   0.199      0.950      -0.779
H15   2.214   1.235   -0.689  0.527      0.113      0.273
H16   2.199   1.290   -3.184  -0.228     0.008      -0.030
H17   0.109   0.681   -4.408  0.056      -0.008     0.570
H18   -1.933  0.055   -3.119  0.519      0.187      0.115
H19   -1.897  0.013   -0.665  0.976      0.231      -0.342